Conformers, computed (isolated molecules, atoms numbered as in the SMILES, hydrogens last, machine-learned potential, ±0.4 kJ/mol)

**C#C[C@@H]1CCC[C@@H](C#C)C1**

| conformer | shape | energy above the lowest (kJ/mol) |
| --- | --- | --- |
| 1 | C2 on C3 axial; C8 on C7 equatorial | 0.0 |
| 2 | differs in other angles | 26.0 |
| 3 | differs in other angles | 26.5 |

**C#C[C@@H]1CCC[C@H](C#C)C1**

| conformer | shape | energy above the lowest (kJ/mol) |
| --- | --- | --- |
| 1 | C2 on C3 equatorial; C8 on C7 equatorial | 0.0 |
| 2 | differs in other angles | 26.0 |
| 3 | differs in other angles | 27.4 |

**C#C[C@@H]1CCC[C@H](C(=O)N=[N+]=[N-])C1**

| conformer | shape | energy above the lowest (kJ/mol) |
| --- | --- | --- |
| 1 | C6-C7-C8-O9 -16°; C7-C8-N10-N11 177°; C2 on C3 equatorial; C8 on C7 equatorial | 0.0 |
| 2 | C6-C7-C8-O9 -105°; C7-C8-N10-N11 -178°; C2 on C3 equatorial; C8 on C7 equatorial | 0.2 |
| 3 | C6-C7-C8-O9 117°; C7-C8-N10-N11 -180°; C2 on C3 equatorial; C8 on C7 equatorial | 2.3 |

**C#C[C@@H]1CCC[C@@H](C(C)C)C1**

| conformer | shape | energy above the lowest (kJ/mol) |
| --- | --- | --- |
| 1 | C6-C7-C8-C9 -167°; C2 on C3 axial; C8 on C7 equatorial | 0.0 |
| 2 | C6-C7-C8-C9 59°; C2 on C3 axial; C8 on C7 equatorial | 0.1 |
| 3 | C6-C7-C8-C9 -55° | 22.2 |
| 4 | C6-C7-C8-C9 178° | 22.5 |
| 5 | C6-C7-C8-C9 -56° | 23.1 |

**C#C[C@@H]1CCC[C@H](C(N)=O)C1**

| conformer | shape | energy above the lowest (kJ/mol) |
| --- | --- | --- |
| 1 | C6-C7-C8-N9 126°; C7-C8-N9-H21 1°; C2 on C3 equatorial; C8 on C7 equatorial | 0.0 |
| 2 | C6-C7-C8-N9 163°; C7-C8-N9-H21 171° | 24.7 |
| 3 | C6-C7-C8-N9 134°; C7-C8-N9-H21 -2° | 25.1 |
| 4 | C6-C7-C8-N9 139°; C7-C8-N9-H21 3° | 25.1 |

**C#C[C@@H]1CCC[C@H](C=O)C1**

| conformer | shape | energy above the lowest (kJ/mol) |
| --- | --- | --- |
| 1 | C6-C7-C8-O9 1°; C2 on C3 equatorial; C8 on C7 equatorial | 0.0 |
| 2 | C6-C7-C8-O9 0° | 24.1 |
| 3 | C6-C7-C8-O9 15° | 24.8 |
| 4 | C6-C7-C8-O9 -3° | 24.9 |
| 5 | C6-C7-C8-O9 127° | 28.3 |